Conformers (calculated, isolated molecules, atoms numbered as in the SMILES, hydrogens last, machine-learned potential, ±0.4 kJ/mol)

O=C(O)[C@H](COC(F)(F)F)OC(F)(F)F:

{"conformer": "1", "shape": "O1-C2-O3-H16 0°; O1-C2-C4-C5 -62°; C2-C4-C5-O6 -58°; C4-C5-O6-C7 -178°; C5-O6-C7-F8 -59°", "delta_e_kj_per_mol": 0.0}
{"conformer": "2", "shape": "O1-C2-O3-H16 -1°; O1-C2-C4-C5 -72°; C2-C4-C5-O6 168°; C4-C5-O6-C7 172°; C5-O6-C7-F8 59°", "delta_e_kj_per_mol": 0.5}
{"conformer": "3", "shape": "O1-C2-O3-H16 -2°; O1-C2-C4-C5 -62°; C2-C4-C5-O6 173°; C4-C5-O6-C7 -100°; C5-O6-C7-F8 -63°", "delta_e_kj_per_mol": 1.8}
{"conformer": "4", "shape": "O1-C2-O3-H16 179°; O1-C2-C4-C5 -57°; C2-C4-C5-O6 177°; C4-C5-O6-C7 -97°; C5-O6-C7-F8 176°; hydrogen bond O3-H···O11 2.01 Å", "delta_e_kj_per_mol": 5.6}

C=CO[C@H](/C=C\O)c1ccc(C(F)(F)F)cc1:

{"conformer": "1", "shape": "C1-C2-O3-C4 -2°; C2-O3-C4-C5 -165°; O3-C4-C5-C6 -1°; C5-C6-O7-H24 1°; O3-C4-C8-C9 -140°", "delta_e_kj_per_mol": 0.0}
{"conformer": "2", "shape": "C1-C2-O3-C4 6°; C2-O3-C4-C5 -78°; O3-C4-C5-C6 -28°; C5-C6-O7-H24 6°; O3-C4-C8-C9 -92°", "delta_e_kj_per_mol": 2.2}
{"conformer": "3", "shape": "C1-C2-O3-C4 165°; C2-O3-C4-C5 -72°; O3-C4-C5-C6 -33°; C5-C6-O7-H24 8°; O3-C4-C8-C9 109°", "delta_e_kj_per_mol": 5.5}
{"conformer": "4", "shape": "C1-C2-O3-C4 6°; C2-O3-C4-C5 -78°; O3-C4-C5-C6 -29°; C5-C6-O7-H24 5°; O3-C4-C8-C9 22°", "delta_e_kj_per_mol": 5.9}
{"conformer": "5", "shape": "C1-C2-O3-C4 0°; C2-O3-C4-C5 -76°; O3-C4-C5-C6 130°; C5-C6-O7-H24 -175°; O3-C4-C8-C9 12°", "delta_e_kj_per_mol": 7.3}

C#Cc1cc2cnc(NC(C)=O)cc2cc1SC:

{"conformer": "1", "shape": "N7-C8-N9-C10 -178°; C8-N9-C10-C11 176°; C15-C16-S17-C18 -115°", "delta_e_kj_per_mol": 0.0}
{"conformer": "2", "shape": "N7-C8-N9-C10 -1°; C8-N9-C10-C11 2°; C15-C16-S17-C18 -116°", "delta_e_kj_per_mol": 19.6}
{"conformer": "3", "shape": "N7-C8-N9-C10 -162°; C8-N9-C10-C11 -3°; C15-C16-S17-C18 -116°", "delta_e_kj_per_mol": 19.9}
{"conformer": "4", "shape": "N7-C8-N9-C10 -179°; C8-N9-C10-C11 -2°; C15-C16-S17-C18 -116°", "delta_e_kj_per_mol": 20.2}

CN(C)c1cccc(C(=O)OCS(C)(=O)=O)c1:

{"conformer": "1", "shape": "C1-N2-C4-C5 165°; C7-C8-C9-O10 -6°; C8-C9-O11-C12 178°; C9-O11-C12-S13 -99°; O11-C12-S13-C14 63°", "delta_e_kj_per_mol": 0.0}
{"conformer": "2", "shape": "C1-N2-C4-C5 -17°; C7-C8-C9-O10 -5°; C8-C9-O11-C12 179°; C9-O11-C12-S13 -98°; O11-C12-S13-C14 66°", "delta_e_kj_per_mol": 0.1}
{"conformer": "3", "shape": "C1-N2-C4-C5 -18°; C7-C8-C9-O10 -177°; C8-C9-O11-C12 180°; C9-O11-C12-S13 98°; O11-C12-S13-C14 -64°", "delta_e_kj_per_mol": 0.3}
{"conformer": "4", "shape": "C1-N2-C4-C5 -17°; C7-C8-C9-O10 178°; C8-C9-O11-C12 -178°; C9-O11-C12-S13 -97°; O11-C12-S13-C14 71°", "delta_e_kj_per_mol": 0.6}
{"conformer": "5", "shape": "C1-N2-C4-C5 18°; C7-C8-C9-O10 -175°; C8-C9-O11-C12 180°; C9-O11-C12-S13 -174°; O11-C12-S13-C14 60°", "delta_e_kj_per_mol": 5.5}